Calculated conformers (isolated molecules, atoms numbered as in the SMILES, hydrogens last, from a machine-learned potential, ±0.1 kcal/mol)

COC(=O)c1ccnnn1:

conformer,shape,ΔE (kcal/mol)
1,C1-O2-C3-O4 0°; O2-C3-C5-C6 -180°,0.00
2,C1-O2-C3-O4 0°; O2-C3-C5-C6 0°,1.67
3,C1-O2-C3-O4 168°; O2-C3-C5-C6 149°,7.33

O=[N+]([O-])c1ccc([SiH2]OCBr)cc1:

conformer,shape,ΔE (kcal/mol)
1,O1-N2-C4-C5 1°; C6-C7-Si8-O9 95°; C7-Si8-O9-C10 -40°; Si8-O9-C10-Br11 -64°,0.00
2,O1-N2-C4-C5 0°; C6-C7-Si8-O9 69°; C7-Si8-O9-C10 88°; Si8-O9-C10-Br11 -69°,0.81
3,O1-N2-C4-C5 0°; C6-C7-Si8-O9 141°; C7-Si8-O9-C10 123°; Si8-O9-C10-Br11 -75°,0.93
4,O1-N2-C4-C5 -178°; C6-C7-Si8-O9 22°; C7-Si8-O9-C10 160°; Si8-O9-C10-Br11 66°,1.32
5,O1-N2-C4-C5 1°; C6-C7-Si8-O9 -146°; C7-Si8-O9-C10 159°; Si8-O9-C10-Br11 66°,1.40

CC(=O)c1cc(SCCNc2cnnc(C=O)c2C(C)=O)n[nH]1:

conformer,shape,ΔE (kcal/mol)
1,C1-C2-C4-C5 1°; C5-C6-S7-C8 139°; C6-S7-C8-C9 -86°; S7-C8-C9-N10 51°; C8-C9-N10-C11 69°; hydrogen bond N10-H···O21 2.02 Å,0.00
2,C1-C2-C4-C5 0°; C5-C6-S7-C8 178°; C6-S7-C8-C9 -75°; S7-C8-C9-N10 -180°; C8-C9-N10-C11 79°; hydrogen bond N10-H···O21 1.91 Å,5.37
3,C1-C2-C4-C5 1°; C5-C6-S7-C8 179°; C6-S7-C8-C9 77°; S7-C8-C9-N10 180°; C8-C9-N10-C11 -76°; hydrogen bond N10-H···O21 1.91 Å,5.45
4,C1-C2-C4-C5 0°; C5-C6-S7-C8 -180°; C6-S7-C8-C9 78°; S7-C8-C9-N10 -178°; C8-C9-N10-C11 -178°; hydrogen bond N10-H···O21 1.92 Å,6.09
5,C1-C2-C4-C5 1°; C5-C6-S7-C8 -174°; C6-S7-C8-C9 76°; S7-C8-C9-N10 -177°; C8-C9-N10-C11 -179°; hydrogen bond N10-H···O21 1.92 Å,6.11

COP(=O)(OC)[C@@H]1CCC[C@@H](NC(C)=O)C1:

conformer,shape,ΔE (kcal/mol)
1,C1-O2-P3-O4 49°; O2-P3-O5-C6 149°; O2-P3-C7-C8 -65°; C10-C11-N12-C13 -163°; C11-N12-C13-C14 179°; P3 on C7 equatorial; N12 on C11 axial,0.00
2,C1-O2-P3-O4 -50°; O2-P3-O5-C6 -138°; O2-P3-C7-C8 -36°; C10-C11-N12-C13 -145°; C11-N12-C13-C14 -177°; P3 on C7 axial; N12 on C11 equatorial,0.58
3,C1-O2-P3-O4 -49°; O2-P3-O5-C6 -146°; O2-P3-C7-C8 -167°; C10-C11-N12-C13 -77°; C11-N12-C13-C14 -177°; P3 on C7 equatorial; N12 on C11 axial,0.69
4,C1-O2-P3-O4 -50°; O2-P3-O5-C6 -143°; O2-P3-C7-C8 -171°; C10-C11-N12-C13 -153°; C11-N12-C13-C14 10°; P3 on C7 equatorial; N12 on C11 axial,3.22
5,C1-O2-P3-O4 -48°; O2-P3-O5-C6 -145°; O2-P3-C7-C8 -170°; C10-C11-N12-C13 -86°; C11-N12-C13-C14 -9°; P3 on C7 equatorial; N12 on C11 axial,3.40

COP(=O)(OC)[C@@H]1CCC[C@H](NC(C)=O)C1:

conformer,shape,ΔE (kcal/mol)
1,C1-O2-P3-O4 -37°; O2-P3-O5-C6 76°; O2-P3-C7-C8 178°; C10-C11-N12-C13 158°; C11-N12-C13-C14 178°; P3 on C7 equatorial; N12 on C11 equatorial,0.00
2,C1-O2-P3-O4 -49°; O2-P3-O5-C6 -146°; O2-P3-C7-C8 -169°; C10-C11-N12-C13 81°; C11-N12-C13-C14 -178°; P3 on C7 equatorial; N12 on C11 equatorial,0.08
3,C1-O2-P3-O4 -48°; O2-P3-O5-C6 -145°; O2-P3-C7-C8 -169°; C10-C11-N12-C13 155°; C11-N12-C13-C14 176°; P3 on C7 equatorial; N12 on C11 equatorial,0.25
4,C1-O2-P3-O4 50°; O2-P3-O5-C6 142°; O2-P3-C7-C8 -64°; C10-C11-N12-C13 81°; C11-N12-C13-C14 -176°; P3 on C7 equatorial; N12 on C11 equatorial,0.30
5,C1-O2-P3-O4 -46°; O2-P3-O5-C6 -160°; O2-P3-C7-C8 74°; C10-C11-N12-C13 82°; C11-N12-C13-C14 -176°; P3 on C7 equatorial; N12 on C11 equatorial,0.35

FC(F)(F)C/C=N/CCl:

conformer,shape,ΔE (kcal/mol)
1,F1-C2-C5-C6 -60°; C2-C5-C6-N7 -127°; C6-N7-C8-Cl9 115°,0.00
2,F1-C2-C5-C6 179°; C2-C5-C6-N7 4°; C6-N7-C8-Cl9 -114°,2.29